**Geometry and vibrations of CSCN(C)C(=O)CCl, C5H10ClNOS (calculated, isolated molecules, Å, at the energy minimum)**

Frequencies (harmonic, cm-1): 48, 58, 85, 98, 119, 182, 190, 203, 238, 327, 378, 418, 498, 570, 668, 709, 750, 774, 807, 885, 949, 981, 997, 1040, 1128, 1151, 1181, 1246, 1283, 1307, 1342, 1366, 1449, 1459, 1472, 1473, 1489, 1491, 1499, 1538, 1721, 3047, 3049, 3071, 3106, 3111, 3140, 3152, 3159, 3177, 3188
Zero-point energy: 399 kJ/mol
Entropy at 298.15 K (vibrations below 60 cm^-1 counted as 60): 443.3 J/(mol K)
Rotational constants (GHz): 1.725, 0.722, 0.704

19
CSCN(C)C(=O)CCl
S -0.767 -0.937 -2.172
C -0.381 1.758 -0.347
H -1.761 -1.284 -0.007
C 1.002 0.737 2.002
H 0.270 1.701 -1.219
H 1.299 -1.286 -0.973
H 1.301 0.180 2.882
H 0.243 -2.716 -0.896
H 0.613 1.710 2.285
Cl 2.466 1.002 1.014
H 0.084 2.395 0.397
O -0.205 -1.263 1.632
C -1.504 -0.415 -0.603
H 1.120 -2.328 -2.394
C 0.606 -1.912 -1.531
H -2.407 0.131 -0.873
N -0.649 0.438 0.193
C -0.004 -0.120 1.254
H -1.326 2.209 -0.645